# Conformers (calculated, isolated molecules, atoms numbered as in the SMILES, hydrogens last, ±0.4 kJ/mol)

## O=C[C@@H](Cl)CCc1ccc(C(F)(F)F)cc1

conformer,shape,ΔE (kJ/mol)
1,O1-C2-C3-Cl4 -137°; C2-C3-C5-C6 177°; C3-C5-C6-C7 -57°; C5-C6-C7-C8 105°; C9-C10-C11-F12 33°,0.00
2,O1-C2-C3-Cl4 146°; C2-C3-C5-C6 179°; C3-C5-C6-C7 -58°; C5-C6-C7-C8 -75°; C9-C10-C11-F12 -144°,2.07
3,O1-C2-C3-Cl4 176°; C2-C3-C5-C6 -73°; C3-C5-C6-C7 57°; C5-C6-C7-C8 73°; C9-C10-C11-F12 21°,3.74
4,O1-C2-C3-Cl4 -144°; C2-C3-C5-C6 -65°; C3-C5-C6-C7 175°; C5-C6-C7-C8 91°; C9-C10-C11-F12 -152°,3.94
5,O1-C2-C3-Cl4 -124°; C2-C3-C5-C6 69°; C3-C5-C6-C7 55°; C5-C6-C7-C8 68°; C9-C10-C11-F12 29°,3.99

## CC[C@@H]1NCC[C@H]1B(O)O

conformer,shape,ΔE (kJ/mol)
1,C1-C2-C3-N4 -176°; C6-C7-B8-O9 73°; C7-B8-O9-H23 -177°; C7-B8-O10-H24 -2°,0.00
2,C1-C2-C3-N4 -179°; C6-C7-B8-O9 70°; C7-B8-O9-H23 -178°; C7-B8-O10-H24 178°,10.72
3,C1-C2-C3-N4 -175°; C6-C7-B8-O9 73°; C7-B8-O9-H23 3°; C7-B8-O10-H24 -2°,11.09
4,C1-C2-C3-N4 -64°; C6-C7-B8-O9 -112°; C7-B8-O9-H23 179°; C7-B8-O10-H24 -178°,12.46
5,C1-C2-C3-N4 52°; C6-C7-B8-O9 59°; C7-B8-O9-H23 180°; C7-B8-O10-H24 179°,14.92

## Nc1ccc(C2=C[C@@H]2c2cccs2)cc1

conformer,shape,ΔE (kJ/mol)
1,H16-N1-C2-C3 157°; C4-C5-C6-C7 173°; C7-C8-C9-C10 153°,0.00
2,H16-N1-C2-C3 -26°; C4-C5-C6-C7 -8°; C7-C8-C9-C10 -30°,2.43
3,H16-N1-C2-C3 25°; C4-C5-C6-C7 174°; C7-C8-C9-C10 -23°,2.50

## CC[C@@H]1CCN(N(C)C)C(=O)C1

conformer,shape,ΔE (kJ/mol)
1,C1-C2-C3-C4 -67°; C5-N6-N7-C8 108°,0.00
2,C1-C2-C3-C4 -170°; C5-N6-N7-C8 -107°,2.54
3,C1-C2-C3-C4 57°; C5-N6-N7-C8 108°,3.65
4,C1-C2-C3-C4 80°; C5-N6-N7-C8 -108°,11.94
5,C1-C2-C3-C4 -62°; C5-N6-N7-C8 129°,12.94

## COC(=O)NNc1nnc2c(n1)[C@@H](Cl)OCC2

conformer,shape,ΔE (kJ/mol)
1,C1-O2-C3-O4 2°; O2-C3-N5-N6 160°; C3-N5-N6-C7 -51°; N5-N6-C7-N8 159°,0.00
2,C1-O2-C3-O4 2°; O2-C3-N5-N6 -164°; C3-N5-N6-C7 54°; N5-N6-C7-N8 -161°,1.04
3,C1-O2-C3-O4 0°; O2-C3-N5-N6 163°; C3-N5-N6-C7 -54°; N5-N6-C7-N8 -23°,1.18
4,C1-O2-C3-O4 -1°; O2-C3-N5-N6 -162°; C3-N5-N6-C7 55°; N5-N6-C7-N8 21°,2.24

## C(=N\[C@@H]1CCCN1)/c1ccccc1

conformer,shape,ΔE (kJ/mol)
1,C1-N2-C3-C4 -119°; N2-C1-C8-C9 179°,0.00
2,C1-N2-C3-C4 -119°; N2-C1-C8-C9 -179°,0.06
3,C1-N2-C3-C4 -124°; N2-C1-C8-C9 -1°,0.67